Tautomers, computed (gas phase, 298.15 K, ±2 kJ/mol)

tautomer A	tautomer B	ΔH (A to B) (kJ/mol)	ΔG (A to B) (kJ/mol)
O=[N+]([O-])c1cnc(Cc2ccccc2)cn1	[O-][N+](O)=C1C=NC(=Cc2ccccc2)C=N1	62	64
O=[N+]([O-])c1cnc(Cc2ccccc2)cn1	O=[N+]([O-])C1C=NC(=Cc2ccccc2)C=N1	82	82
O=[N+]([O-])c1cnc(Cc2ccccc2)cn1	O=[N+]([O-])C1=CNC(=Cc2ccccc2)C=N1	54	54
CC(=O)CNC(=O)C(C)N	C=C(O)CNC(O)=C(C)N	159	164
CC(=O)CNC(=O)C(C)N	CC(O)=CN=C(O)C(C)N	67	72
CC(=O)CNC(=O)C(C)N	C=C(O)CNC(=O)C(C)N	38	45
CC(=O)CNC(=O)C(C)N	CC(O)=CNC(O)=C(C)N	145	147
C#Cc1coc(OC(C)=O)n1	C#Cc1coc(OC(=C)O)n1	89	92
COC(=O)C(C(=O)Oc1nsc(C#N)n1)N(C)C	COC(O)=C(C(=O)Oc1nsc(C#N)n1)N(C)C	38	39
COC(=O)C(C(=O)Oc1nsc(C#N)n1)N(C)C	COC(=O)C(=C(O)Oc1nsc(C#N)n1)N(C)C	24	28